**Electron affinities of radicals (computed, gas phase, 298.15 K, from a machine-learned potential, ±1.8 kJ/mol)**

radical,anion,electron affinity (kJ/mol)
O=C([CH]F)C1CC1,O=C([CH-]F)C1CC1,170
O=C(CF)[C]1CC1,O=C(CF)[C-]1CC1,187